Binding of pairs of molecules, calculated (isolated molecules, best geometry found, against the relaxed molecules far apart, ±0.4 kJ/mol)

| pair | interaction energy (kJ/mol) | closest contact |
| --- | --- | --- |
| CC(O)(O)CF with C | -7.5 | H···H 2.33 Å |
| CS/C=C/CS with C | -9.5 | H···H 2.64 Å |
| CO[C@@H](C)N=O with COC | -18.8 | H···H 2.50 Å |
| Sc1ccno1 with c1ccccc1 | -20.4 | H···C 2.60 Å |
| COCOC=O with CC=O | -22.5 | H···O 2.45 Å |
| C/C(CF)=N/O with Oc1ccccc1 | -37.6 | N···H 1.93 Å |